Computed bonds broken and formed (gas phase, 298.15 K, bond dissociation enthalpies in kcal/mol, ±0.5 kcal/mol)

CN(C)C1CCCC(Cl)C1 + OO (hydrogen peroxide) → O (water) + CN(C)C1CC(O)CC(Cl)C1; broken H-C in CN(C)C1CCCC(Cl)C1 99.2, O-O in OO (hydrogen peroxide) 50.1; formed H-O in O (water) 118.6, C-O in CN(C)C1CC(O)CC(Cl)C1 95.5; ΔH 149.3 - 214.1 = -64.8 kcal/mol